Electron affinities of radicals (calculated, isolated molecules, 298.15 K, from a machine-learned potential, ±0.5 kcal/mol)

| radical | anion | electron affinity (kcal/mol) |
| --- | --- | --- |
| COC[N]CN(C)C | COC[N-]CN(C)C | 32.3 |